Tautomeric equilibria, calculated (isolated molecules, 298.15 K, ±1.9 kJ/mol)

| tautomer A | tautomer B | ΔH (A to B) (kJ/mol) | ΔG (A to B) (kJ/mol) | B at equilibrium (%) |
| --- | --- | --- | --- | --- |
| C=C(O)OC(C)CC(=N)O | CC(=O)OC(C)CC(N)=O | -160 | -166 | >99 |
| CC(=O)OC(C)C=C(N)O | CC(=O)OC(C)CC(N)=O | -72 | -75 | >99 |
| CC(=O)OC(C)CC(=N)O | CC(=O)OC(C)CC(N)=O | -51 | -55 | >99 |
| C=C(O)OC(C)CC(N)=O | CC(=O)OC(C)CC(N)=O | -103 | -106 | >99 |
| C=C(O)OC(C)CC1CC1 | CC(=O)OC(C)CC1CC1 | -113 | -116 | >99 |
| C=C(O)OC(C)CC=C(O)O | CC(=O)OC(C)CCC(=O)O | -212 | -215 | >99 |
| C=C(O)OC(C)CCC(=O)O | CC(=O)OC(C)CCC(=O)O | -116 | -118 | >99 |
| CC(=O)OC(C)CC=C(O)O | CC(=O)OC(C)CCC(=O)O | -89 | -91 | >99 |